Bond dissociation enthalpies (calculated, isolated molecules, 298.15 K, ±0.4 kcal/mol)

**CP(C)CC(=N)[SiH3]**

| bond | radicals formed | bond dissociation enthalpy (kcal/mol) |
| --- | --- | --- |
| C-P | C[P]C + [CH2]C(=N)[SiH3] | 64.1 |
| C-P | methyl radical, [CH3] + C[P]CC(=N)[SiH3] | 74.0 |
| C-C | [CH2]P(C)C + N=[C][SiH3] | 77.1 |
| C-Si | CP(C)C[C]=N + [SiH3] | 78.4 |
| N-H | CP(C)CC(=[N])[SiH3] + hydrogen atom, [H] | 84.7 |
| C-H | CP(C)[CH]C(=N)[SiH3] + hydrogen atom, [H] | 87.0 |
| Si-H | CP(C)CC(=N)[SiH2] + hydrogen atom, [H] | 89.2 |
| C-H | [CH2]P(C)CC(=N)[SiH3] + hydrogen atom, [H] | 98.1 |

**N#CC1C=CNC=C1**

| bond | radicals formed | bond dissociation enthalpy (kcal/mol) |
| --- | --- | --- |
| C-H | N#C[C]1C=CNC=C1 + hydrogen atom, [H] | 63.5 |
| N-H | N#CC1C=C[N]C=C1 + hydrogen atom, [H] | 84.4 |
| C-C | [C]#N + [CH]1C=CNC=C1 | 90.7 |
| C-H | N#CC1C=[C]NC=C1 + hydrogen atom, [H] | 112.1 |
| C-H | N#CC1[C]=CNC=C1 + hydrogen atom, [H] | 114.7 |